# Conformers, computed (gas phase, atoms numbered as in the SMILES, hydrogens last, ±0.4 kJ/mol)

## Clc1ccc(-c2ccc(-c3ccco3)s2)cc1

| conformer | shape | relative energy (kJ/mol) |
| --- | --- | --- |
| 1 | C4-C5-C6-C7 -26°; C8-C9-C10-C11 -179° | 0.0 |
| 2 | C4-C5-C6-C7 -1°; C8-C9-C10-C11 -180° | 0.9 |
| 3 | C4-C5-C6-C7 180°; C8-C9-C10-C11 1° | 2.3 |

## CSc1ccnc(C)n1

| conformer | shape | relative energy (kJ/mol) |
| --- | --- | --- |
| 1 | C1-S2-C3-C4 -180° | 0.0 |
| 2 | C1-S2-C3-C4 179° | 0.3 |